Computed enthalpies of isomers of C19H23NO2 (isolated molecules, 298.15 K, ±4 kJ/mol)

isomer                                           relative enthalpy (kJ/mol)
CC(=O)N(c1ccccc1)[C@@H](Oc1ccccc1)C(C)(C)C       0
c1cnc2cc3c(cc2c1)OCC[C@@H]3COC1CCCCC1            34
COc1cccc(Oc2cc3c(cc2C)CCNCCC3)c1                 107
C#C[C@@H]1CCCC[C@H]1O[C@H]1CCc2c(NC)ccc(C=O)c21  205